A relaxed molecule: computed positions (Å); atoms in no particular order

atom x y z
H1 1.217 -0.775 -2.622
C2 1.064 -0.033 -1.851
O3 0.140 -1.551 2.048
C4 -0.261 -0.030 -1.123
H5 -0.943 -0.814 -1.436
H6 -0.432 1.190 1.281
H7 2.199 -2.245 -0.085
C8 0.555 -2.322 1.224
C9 1.145 -1.957 -0.112
H10 0.185 -3.804 2.296
H11 -0.835 3.743 1.280
H12 -2.035 3.516 0.002
O13 0.557 -3.659 1.417
H14 1.379 0.171 0.319
H15 -1.409 1.793 -1.543
C16 -0.906 1.250 -0.747
C17 -1.564 3.045 0.865
C18 0.978 -0.501 -0.426
H19 -2.326 2.890 1.630
C20 -0.915 1.753 0.488
H21 0.679 -2.585 -0.873
H22 1.529 0.925 -2.032

Bonds of each atom but hydrogen, with their lengths:
C2: H1 1.081, C4 1.512, C18 1.502, H22 1.080
O3: C8 1.202
C4: C2 1.512, H5 1.085, C16 1.482, C18 1.498
C8: O3 1.202, C9 1.505, O13 1.351
C9: H7 1.093, C8 1.505, C18 1.499, H21 1.091
O13: C8 1.351, H10 0.965
C16: C4 1.482, H15 1.087, C20 1.334
C17: H11 1.091, H12 1.090, H19 1.091, C20 1.494
C18: C2 1.502, C4 1.498, C9 1.499, H14 1.080
C20: H6 1.086, C16 1.334, C17 1.494

Double bonds: O3=C8, C16=C20

C20=C16 E: C17 and C4 on opposite sides

SMILES: C/C=C/[C@H]1C[C@@H]1CC(=O)O

Atoms in the order of the SMILES: C17, C20, C16, C4, C2, C18, C9, C8, O3, O13